**Proton affinities (computed, gas phase, 298.15 K, from a machine-learned potential, ±0.02 eV)**

CC1CCCC(C#N)C1

ion formed,atom,proton affinity (eV)
CC1CCCC(C#[NH+])C1,N,8.470

NNC1CCOC1O

ion formed,atom,proton affinity (eV)
N[NH2+]C1CCOC1O,N,9.574
[NH3+]NC1CCOC1O,N,9.505

O=[N+]([O-])c1c[nH]nn1

ion formed,atom,proton affinity (eV)
O=[N+]([O-])c1c[nH]n[nH+]1,N,8.544
O=[N+]([O-])c1c[nH][nH+]n1,N,8.012

CC(=O)Nn1cccc1

ion formed,atom,proton affinity (eV)
CC(=[OH+])Nn1cccc1,O,8.964

COCC(C#N)SC

ion formed,atom,proton affinity (eV)
COCC(C#N)[SH+]C,S,8.429
COCC(C#[NH+])SC,N,8.424
C[OH+]CC(C#N)SC,O,8.285

C=COC(C=C)C(F)F

ion formed,atom,proton affinity (eV)
C=C[OH+]C(C=C)C(F)F,O,7.955